## Bonds broken and formed, calculated (gas phase, 298.15 K, bond dissociation enthalpies in kJ/mol, ±2 kJ/mol)

C=CCC1COO1 + OO (hydrogen peroxide) → OC1COO1 + C=CCO (allyl alcohol)
Broken: C-C in C=CCC1COO1 310.8, O-O in OO (hydrogen peroxide) 209.5
Formed: C-O in OC1COO1 422.8, C-O in C=CCO (allyl alcohol) 331.2
ΔH = 520.3 - 754.0 = -233.7 kJ/mol

CC#CC1COO1 + Br (hydrogen bromide) → CC#CBr + C1COO1
Broken: C-C in CC#CC1COO1 503.2, Br-H in Br (hydrogen bromide) 364.7
Formed: C-Br in CC#CBr 399.8, C-H in C1COO1 400.5
ΔH = 867.9 - 800.3 = 67.6 kJ/mol

CC(=O)C1COO1 + N (ammonia) → NC1COO1 + CC=O (acetaldehyde)
Broken: C-C in CC(=O)C1COO1 333.4, N-H in N (ammonia) 448.6
Formed: C-N in NC1COO1 390.6, C-H in CC=O (acetaldehyde) 372.9
ΔH = 782.0 - 763.5 = 18.5 kJ/mol

CC(=O)OC1COO1 + CCl (chloromethane) → COC1COO1 + CC(=O)Cl (acetyl chloride)
Broken: O-C in CC(=O)OC1COO1 398.2, C-Cl in CCl (chloromethane) 349.7
Formed: O-C in COC1COO1 344.9, C-Cl in CC(=O)Cl (acetyl chloride) 352.4
ΔH = 747.9 - 697.3 = 50.6 kJ/mol